Electron affinities of radicals (calculated, gas phase, 298.15 K, machine-learned potential, ±1.9 kJ/mol):

radical             anion                electron affinity (kJ/mol)
N#C[CH]N1C=CCC1     N#C[CH-]N1C=CCC1     112.5
O=C(O)[CH]N1C=CCC1  O=C(O)[CH-]N1C=CCC1  120.1
[O]B(O)N1C=CCC1     [O-]B(O)N1C=CCC1     259.9
[NH]C(=O)N1C=CCC1   [NH-]C(=O)N1C=CCC1   266.2